**Reaction enthalpies from bond strengths (calculated, gas phase, 298.15 K, bond dissociation enthalpies in kJ/mol, machine-learned potential, ±2 kJ/mol)**

O=C(O)n1ccnn1 + N → NC(=O)O + c1c[nH]nn1
Broken: C-N in O=C(O)n1ccnn1 415.0, N-H in N 448.6
Formed: C-N in NC(=O)O 435.2, N-H in c1c[nH]nn1 453.7
ΔH = 863.6 - 888.9 = -25.3 kJ/mol